**Calculated torsional energies (isolated molecules, the rest relaxed at each angle, atoms numbered as in the SMILES, hydrogens last, from a machine-learned potential, ±0.004 eV)**

O=C(C1CC1)[N+](=O)[O-]

O1-C2-N6-O7 angle (degrees): energy (eV)
0: 0.000
30: 0.009
60: 0.040
90: 0.063
120: 0.040
150: 0.008
180: 0.000
210: 0.008
240: 0.040
270: 0.063
300: 0.040
330: 0.009

CC#C[C@@H](C)CN

C3-C4-C6-N7 angle (degrees): energy (eV)
0: 0.261
30: 0.170
60: 0.077
90: 0.141
120: 0.199
150: 0.083
180: 0.018
210: 0.155
240: 0.256
270: 0.102
300: 0.000
330: 0.126